Calculated acidities (isolated molecules, 298.15 K, ±2 kJ/mol)

**COCC(=O)C=CCNC(C)=O**

ion formed	atom	deprotonation enthalpy (kJ/mol)
CO[CH-]C(=O)C=CCNC(C)=O	C	1436.6
COCC(=O)C=CC[N-]C(C)=O	N	1463.1
[CH2-]C(=O)NCC=CC(=O)COC	C	1537.7

**CC(=O)OCSCC1CC1**

ion formed	atom	deprotonation enthalpy (kJ/mol)
[CH2-]C(=O)OCSCC1CC1	C	1518.3

**CC(=O)c1ccnc(C(=O)O)n1**

ion formed	atom	deprotonation enthalpy (kJ/mol)
CC(=O)c1ccnc(C(=O)[O-])n1	O	1416.7
[CH2-]C(=O)c1ccnc(C(=O)O)n1	C	1438.7

**CCc1cc2ccc(N)cc2o1**

ion formed	atom	deprotonation enthalpy (kJ/mol)
CCc1cc2ccc([NH-])cc2o1	N	1528.4

**COCC(=O)N(C)C**

ion formed	atom	deprotonation enthalpy (kJ/mol)
CO[CH-]C(=O)N(C)C	C	1568.6

**C=CC(OCC=COC(C)=O)C(=C)C**

ion formed	atom	deprotonation enthalpy (kJ/mol)
C=CC(OCC=COC([CH2-])=O)C(=C)C	C	1508.1

**O=C(NC([N+](=O)[O-])[N+](=O)[O-])c1ccccc1**

ion formed	atom	deprotonation enthalpy (kJ/mol)
O=C([N-]C([N+](=O)[O-])[N+](=O)[O-])c1ccccc1	N	1346.4
O=C(N[C-]([N+](=O)[O-])[N+](=O)[O-])c1ccccc1	C	1364.3